Conformers of C(=N/[C@@H]1C[C@H]2CCN[C@@H]2C1)/c1cccc2ccccc12, calculated (isolated molecules, atoms numbered as in the SMILES, hydrogens last, machine-learned potential, ±0.004 eV)

{"conformer": "1", "shape": "C1-N2-C3-C4 -137°; N2-C1-C11-C12 -63°", "energy_above_the_lowest_ev": 0.000}
{"conformer": "2", "shape": "C1-N2-C3-C4 -137°; N2-C1-C11-C12 -56°", "energy_above_the_lowest_ev": 0.001}
{"conformer": "3", "shape": "C1-N2-C3-C4 -128°; N2-C1-C11-C12 106°", "energy_above_the_lowest_ev": 0.002}
{"conformer": "4", "shape": "C1-N2-C3-C4 -122°; N2-C1-C11-C12 109°", "energy_above_the_lowest_ev": 0.003}